# Computed electron affinities of radicals (gas phase, 298.15 K, machine-learned potential, ±2 kJ/mol)

radical	anion	electron affinity (kJ/mol)
[O]c1ccc(C(F)(F)F)s1	[O-]c1ccc(C(F)(F)F)s1	262